Distorted molecules, calculated forces (eV/Å, ±0.009) and positions (Å). Atoms in the order of the SMILES, hydrogens last

C=C[C@H](N/C=C/[S@](C)=O)C(C)(C)C

Energy above the relaxed shape: 7.21 eV

atom Fx Fy Fz x y z
C1 3.18 0.91 0.26 1.50 1.87 -0.13
C2 -2.52 6.68 2.18 1.26 0.61 -0.60
C3 -1.64 -6.31 -0.49 -0.11 0.23 -0.63
N4 0.48 -2.01 1.71 -0.24 -1.01 0.27
C5 -0.44 6.15 -3.75 -0.20 -1.04 1.70
C6 -0.48 -3.12 1.51 -0.26 0.15 2.40
S7 2.54 -2.22 -0.45 -0.49 -0.18 4.21
C8 -4.27 4.51 -6.92 1.13 0.64 4.71
O9 -1.16 3.05 -0.34 -0.09 -1.70 4.38
C10 -2.70 1.92 6.48 -0.64 -0.27 -2.19
C11 -6.96 -5.34 -5.10 -0.49 1.02 -2.82
C12 5.09 -4.54 -6.20 0.08 -1.37 -2.54
C13 3.39 4.25 12.30 -2.09 -0.81 -2.10
H14 -2.99 -1.80 -0.26 2.61 2.41 -0.04
H15 0.54 -0.77 -0.80 0.70 2.53 0.29
H16 3.87 -3.23 -1.24 1.88 -0.12 -0.77
H17 -1.25 2.23 0.22 -0.83 0.79 -0.14
H18 -0.28 1.32 -0.77 0.11 -1.94 0.00
H19 0.26 -2.73 1.69 -0.19 -1.98 2.06
H20 0.12 0.50 -0.07 -0.53 1.09 1.98
H21 0.57 -3.87 0.94 0.98 1.93 4.28
H22 0.71 0.11 6.48 1.16 0.78 5.65
H23 1.97 -1.00 -0.82 1.80 0.14 4.13
H24 7.70 2.24 -1.65 0.37 1.28 -3.07
H25 0.88 1.42 1.77 -1.02 0.76 -3.88
H26 -2.21 3.12 1.82 -1.01 1.71 -2.34
H27 -0.12 0.78 0.74 -0.07 -2.38 -2.14
H28 -1.21 -0.39 0.49 1.21 -1.18 -2.68
H29 0.44 0.73 2.02 -0.18 -1.65 -3.69
H30 -4.91 -2.02 -9.69 -2.56 -0.90 -2.86
H31 0.94 -1.07 -0.52 -2.72 0.05 -1.62
H32 0.46 0.50 -1.50 -2.22 -1.59 -1.29

CC(C)(C)C[C@H](O)F

Energy above the relaxed shape: 3.50 eV

atom Fx Fy Fz x y z
C1 -4.47 -4.53 0.43 -0.99 -0.93 1.40
C2 4.70 2.95 -1.04 -0.14 -0.15 0.59
C3 -3.32 -1.80 2.63 1.40 -0.42 0.95
C4 -2.59 1.10 -13.66 -0.29 1.27 1.09
C5 -3.19 -4.18 7.49 -0.38 -0.32 -0.98
C6 -2.14 0.33 0.26 0.44 0.35 -1.89
O7 -0.05 1.66 -4.10 -0.23 0.05 -3.01
F8 4.21 -1.14 -0.20 1.59 -0.25 -1.93
H9 2.13 -0.06 0.02 -2.15 -0.75 1.21
H10 0.43 0.09 0.53 -0.91 -0.75 2.46
H11 0.06 1.94 0.28 -0.90 -2.09 1.24
H12 0.51 -0.60 -2.06 1.42 -0.27 2.11
H13 0.47 -0.54 0.50 1.59 -1.42 0.61
H14 1.33 1.77 -1.04 2.07 0.19 0.47
H15 0.90 1.88 9.31 -0.25 1.54 1.97
H16 2.46 -0.17 0.94 -1.42 1.57 0.72
H17 -1.88 -1.66 1.98 0.45 2.01 0.41
H18 0.56 0.51 -1.12 -1.48 -0.19 -0.97
H19 -0.06 1.21 -0.73 -0.25 -1.44 -1.02
H20 0.39 1.68 -0.76 0.56 1.34 -1.55
H21 -0.47 -0.45 0.34 0.19 0.51 -3.76

C=C(F)CO/C=C/CN

Energy above the relaxed shape: 1.47 eV

atom Fx Fy Fz x y z
C1 -0.29 -0.46 0.46 3.08 -0.58 2.04
C2 1.78 -0.23 -4.71 1.84 -0.20 2.38
F3 -1.03 0.56 2.30 1.50 0.00 3.59
C4 -1.20 -0.68 5.09 0.78 0.12 1.30
O5 1.13 -0.31 -2.11 1.20 -0.25 0.09
C6 -2.19 1.07 4.12 0.33 -0.01 -0.93
C7 0.20 -0.35 -3.26 -0.91 0.45 -0.74
C8 1.85 -6.67 1.47 -1.81 0.65 -1.99
N9 -3.05 6.17 -2.18 -2.99 -0.27 -1.79
H10 0.17 -0.01 0.26 3.80 -0.77 2.81
H11 -0.41 0.45 0.20 3.38 -0.86 1.03
H12 -0.01 -0.44 -0.62 0.51 1.19 1.47
H13 0.44 0.94 -0.90 -0.08 -0.53 1.70
H14 1.34 -0.76 -3.02 0.72 -0.26 -1.82
H15 -0.28 0.23 1.01 -1.36 0.64 0.19
H16 -0.27 0.68 0.37 -1.24 0.36 -2.89
H17 -1.76 4.51 -0.47 -2.13 1.57 -1.95
H18 1.72 -4.72 -0.11 -2.88 -1.19 -1.85
H19 1.87 0.00 2.11 -3.73 -0.11 -2.59

C/N=C/[Si](C)(C)C

Energy above the relaxed shape: 2.04 eV

atom Fx Fy Fz x y z
C1 0.58 2.92 -3.41 -2.06 -1.61 2.06
N2 -1.06 -3.68 16.91 -0.97 -0.79 1.37
C3 -1.97 1.15 -15.14 -0.89 -0.58 0.27
Si4 1.87 2.03 -2.10 0.48 0.33 -0.45
C5 3.46 0.29 1.76 0.25 0.47 -2.41
C6 -0.52 0.76 -1.42 2.13 -0.51 -0.06
C7 -2.62 -1.25 -2.30 0.51 2.09 0.33
H8 -0.44 0.73 0.72 -2.56 -0.99 2.75
H9 1.33 -2.09 1.14 -1.68 -2.43 2.53
H10 -0.76 -0.48 -0.22 -2.71 -1.88 1.25
H11 0.91 0.34 0.78 -1.74 -0.96 -0.49
H12 -0.27 0.19 -0.26 0.29 -0.53 -2.83
H13 -1.89 -1.14 0.56 1.19 1.08 -2.78
H14 -1.19 0.51 -0.63 -0.63 1.02 -2.60
H15 0.11 -0.23 0.40 2.15 -1.47 -0.57
H16 -0.43 -0.23 0.45 2.96 0.09 -0.48
H17 0.42 -0.38 0.64 2.17 -0.57 1.01
H18 0.74 -0.64 0.89 -0.43 2.61 -0.03
H19 1.72 0.88 -0.33 1.26 2.67 -0.08
H20 0.01 0.34 1.56 0.56 1.93 1.36